Computed bond dissociation enthalpies (gas phase, 298.15 K, some bonds left out, ±0.02 eV):

NC(=O)C1CCCC(C=O)O1

bond,radicals formed,bond dissociation enthalpy (eV)
N-H,[NH]C(=O)C1CCCC(C=O)O1 + [H],5.049
C-N,[NH2] + O=[C]C1CCCC(C=O)O1,4.419
C-H,NC(=O)C1[CH]CCC(C=O)O1 + [H],4.363
C-H,NC(=O)C1CC[CH]C(C=O)O1 + [H],4.360
C-H,NC(=O)C1C[CH]CC(C=O)O1 + [H],4.316
C-H,NC(=O)C1CCCC([C]=O)O1 + [H],3.894
C-H,NC(=O)[C]1CCCC(C=O)O1 + [H],3.883
C-C,N[C]=O + O=CC1CCC[CH]O1,3.733
C-C,NC(=O)C1CCC[CH]O1 + [CH]=O,3.458

NC(=O)C1CCCC(CO)O1

bond,radicals formed,bond dissociation enthalpy (eV)
N-H,[NH]C(=O)C1CCCC(CO)O1 + [H],4.999
O-H,NC(=O)C1CCCC(C[O])O1 + [H],4.629
C-N,[NH2] + O=[C]C1CCCC(CO)O1,4.423
C-H,NC(=O)C1CC[CH]C(CO)O1 + [H],4.371
C-H,NC(=O)C1[CH]CCC(CO)O1 + [H],4.361
C-H,NC(=O)C1C[CH]CC(CO)O1 + [H],4.309
C-H,NC(=O)C1CCC[C](CO)O1 + [H],4.200
C-O,[CH2]C1CCCC(C(N)=O)O1 + [OH],4.165
C-H,NC(=O)C1CCCC([CH]O)O1 + [H],4.155
C-C,NC(=O)C1CCC[CH]O1 + [CH2]O,3.754
C-C,N[C]=O + OCC1CCC[CH]O1,3.733